## Conformers of CSC[Si](C)(C)c1cncc(F)c1 (calculated, gas phase, atoms numbered as in the SMILES, hydrogens last, from a machine-learned potential, ±0.4 kJ/mol)

conformer	shape	ΔE (kJ/mol)
1	C1-S2-C3-Si4 -169°; S2-C3-Si4-C5 -45°; C3-Si4-C7-C8 115°	0.0
2	C1-S2-C3-Si4 -180°; S2-C3-Si4-C5 61°; C3-Si4-C7-C8 -72°	0.7
3	C1-S2-C3-Si4 -177°; S2-C3-Si4-C5 -53°; C3-Si4-C7-C8 -81°	2.2
4	C1-S2-C3-Si4 -180°; S2-C3-Si4-C5 61°; C3-Si4-C7-C8 0°	2.3
5	C1-S2-C3-Si4 180°; S2-C3-Si4-C5 61°; C3-Si4-C7-C8 180°	2.6